Tautomeric equilibria (calculated, gas phase, 298.15 K, machine-learned potential, ±1.4 kJ/mol)

| tautomer A | tautomer B | ΔH (A to B) (kJ/mol) | ΔG (A to B) (kJ/mol) | B at equilibrium (%) |
| --- | --- | --- | --- | --- |
| COC(=O)C1CN1 | COC(O)=C1CN1 | 175.3 | 173.0 | <1 |